**Calculated tautomers (gas phase, 298.15 K, ±0.6 kcal/mol)**

tautomer A: tautomer B | ΔH (A to B) (kcal/mol) | ΔG (A to B) (kcal/mol)
CC=CC(=O)C=CC(O)C=C(C)O: C=CCC(=O)C=CC(O)CC(C)=O | -6.6 | -7.3
C=C(O)CC(O)C=CC(=O)C=CC: C=CCC(=O)C=CC(O)CC(C)=O | -6.2 | -8.0
CC=CC(=O)C=CC(O)CC(C)=O: C=CCC(=O)C=CC(O)CC(C)=O | 4.8 | 4.8
C=CCC(=O)C=CC(O)C=C(C)O: C=CCC(=O)C=CC(O)CC(C)=O | -9.7 | -11.1
C=CC=C(O)C=CC(O)c1ccc(OC)cc1: C=CCC(=O)C=CC(O)c1ccc(OC)cc1 | -4.0 | -4.1
CC=CC(=O)C=CC(O)c1ccc(OC)cc1: C=CCC(=O)C=CC(O)c1ccc(OC)cc1 | 4.1 | 4.1